Computed electron affinities of radicals (gas phase, 298.15 K, from a machine-learned potential, ±1.8 kJ/mol)

radical	anion	electron affinity (kJ/mol)
[O]B(O)C(Br)CCCl	[O-]B(O)C(Br)CCCl	358.9
COc1ccc(C(C)[O])cc1	COc1ccc(C(C)[O-])cc1	212.6
C=C[CH]C(=O)NC	C=C[CH-]C(=O)NC	152.1
C=CCC(=O)[N]C	C=CCC(=O)[N-]C	265.1
O=C[CH]C(O)CS	O=C[CH-]C(O)CS	244.8
[O]C(CS)CC=O	O=CCC([O-])CS	255.2
O=CCC(O)C[S]	O=CCC(O)C[S-]	261.8
C=CCC[N]C(=O)CP(C)C	C=CCC[N-]C(=O)CP(C)C	282.7
C=CCCNC(=O)[CH]P(C)C	C=CCCNC(=O)[CH-]P(C)C	187.3